Computed geometry (gas phase, Å, at the energy minimum):

CC(C)(CO)CC(F)(F)F, C6H11F3O:

21
CC(C)(CO)CC(F)(F)F
C -0.87 0.85 -1.28
C 0.19 0.12 -0.45
C 1.57 0.44 -1.01
C -0.06 -1.39 -0.59
O 0.85 -2.17 0.17
C 0.20 0.58 1.01
C -0.98 0.24 1.89
F -2.15 0.67 1.41
F -0.83 0.80 3.10
F -1.10 -1.08 2.09
H -0.78 0.57 -2.33
H -0.73 1.93 -1.21
H -1.88 0.62 -0.96
H 1.80 1.50 -0.91
H 2.34 -0.13 -0.50
H 1.61 0.19 -2.08
H 0.08 -1.66 -1.63
H -1.09 -1.63 -0.32
H 0.48 -2.29 1.04
H 0.30 1.67 1.04
H 1.07 0.17 1.52

Rotational constants (GHz): 1.848, 0.990, 0.850

CC(C)(CO)CC(N)=O, C6H13NO2:

22
CC(C)(CO)CC(N)=O
C -0.82 -0.44 -1.27
C 0.06 -0.68 -0.04
C 1.04 -1.82 -0.32
C -0.80 -1.12 1.15
O -1.94 -0.34 1.40
C 0.91 0.57 0.27
C 0.14 1.86 0.42
N 0.37 2.80 -0.53
O -0.64 2.07 1.34
H -0.21 -0.17 -2.13
H -1.55 0.35 -1.08
H -1.37 -1.35 -1.52
H 1.70 -1.57 -1.16
H 0.50 -2.73 -0.58
H 1.66 -2.03 0.55
H -1.16 -2.13 0.95
H -0.16 -1.18 2.04
H -1.64 0.55 1.62
H 1.66 0.68 -0.52
H 1.44 0.41 1.21
H 0.96 2.62 -1.31
H -0.15 3.66 -0.48

Rotational constants (GHz): 2.144, 1.321, 1.033

CC(C)(CO)CC1CC1, C8H16O:

25
CC(C)(CO)CC1CC1
C -0.86 -0.66 -1.77
C -0.88 0.14 -0.47
C -1.90 1.27 -0.60
C -1.29 -0.81 0.65
O -1.33 -0.21 1.94
C 0.50 0.76 -0.19
C 1.64 -0.21 -0.07
C 1.95 -0.83 1.27
C 2.87 0.21 0.69
H -0.51 -0.04 -2.60
H -1.87 -1.01 -2.02
H -0.22 -1.53 -1.70
H -1.92 1.89 0.30
H -1.65 1.92 -1.44
H -2.90 0.88 -0.76
H -0.58 -1.62 0.73
H -2.27 -1.24 0.40
H -2.07 0.40 1.96
H 0.72 1.48 -0.98
H 0.43 1.33 0.74
H 1.83 -0.83 -0.93
H 1.31 -0.54 2.09
H 2.30 -1.85 1.30
H 3.83 -0.11 0.33
H 2.86 1.20 1.14

Rotational constants (GHz): 2.270, 1.158, 0.973

CC(C)(CO)CC=O, C6H12O2:

20
CC(C)(CO)CC=O
C 0.89 1.28 -0.33
C 0.29 0.01 0.27
C 0.81 -0.18 1.69
C 0.74 -1.23 -0.54
O 0.77 -1.07 -1.94
C -1.23 0.13 0.38
C -2.08 0.29 -0.85
O -1.74 0.10 -2.00
H 0.66 2.14 0.31
H 0.51 1.47 -1.33
H 1.97 1.19 -0.40
H 0.47 0.62 2.34
H 1.90 -0.18 1.70
H 0.47 -1.13 2.11
H 1.76 -1.46 -0.25
H 0.12 -2.08 -0.25
H -0.09 -0.73 -2.21
H -1.64 -0.75 0.89
H -1.48 0.98 1.03
H -3.12 0.59 -0.65

Rotational constants (GHz): 2.528, 1.789, 1.380

CC(C)(CO)CCO, C6H14O2:

22
CC(C)(CO)CCO
C 1.16 -1.38 -0.41
C -0.14 -0.60 -0.24
C -1.25 -1.28 -1.04
C -0.51 -0.61 1.24
O -1.65 0.16 1.55
C 0.01 0.84 -0.78
C 0.90 1.78 0.00
O 0.17 2.27 1.13
H 1.42 -1.46 -1.47
H 1.05 -2.39 -0.02
H 1.99 -0.91 0.11
H -1.05 -1.22 -2.11
H -1.33 -2.33 -0.76
H -2.21 -0.80 -0.84
H -0.73 -1.64 1.53
H 0.35 -0.28 1.84
H -1.36 1.07 1.57
H 0.40 0.77 -1.80
H -0.97 1.30 -0.86
H 1.19 2.62 -0.63
H 1.82 1.27 0.34
H 0.75 2.81 1.66

Rotational constants (GHz): 2.491, 1.670, 1.311

CC(C)(CO)CO, C5H12O2:

19
CC(C)(CO)CO
C -0.00 1.20 -0.95
C -0.13 -0.12 -0.19
C -1.12 -1.03 -0.90
C -0.67 0.12 1.22
O 0.19 0.93 2.04
C 1.22 -0.84 -0.13
O 2.27 -0.06 0.41
H 0.73 1.86 -0.48
H -0.96 1.72 -0.99
H 0.33 1.02 -1.97
H -0.80 -1.23 -1.92
H -2.11 -0.57 -0.95
H -1.22 -1.99 -0.39
H -1.66 0.57 1.17
H -0.75 -0.83 1.75
H 0.13 1.83 1.73
H 1.09 -1.77 0.44
H 1.53 -1.11 -1.14
H 1.95 0.29 1.25

Rotational constants (GHz): 2.843, 2.417, 1.868